Calculated bonds broken and formed (isolated molecules, 298.15 K, bond dissociation enthalpies in kJ/mol, ±1.9 kJ/mol)

C#CCNCS + N (ammonia) → NNCS + C#CC (propyne): ΔH 86.3 kJ/mol
  broken: N-C in C#CCNCS 297.6, N-H in N (ammonia) 448.6
  formed: N-N in NNCS 277.0, C-H in C#CC (propyne) 382.9

C#CCNCSC + Cl (hydrogen chloride) → CCl (chloromethane) + C#CCNCS: ΔH 25.2 kJ/mol
  broken: C-S in C#CCNCSC 308.8, Cl-H in Cl (hydrogen chloride) 431.1
  formed: C-Cl in CCl (chloromethane) 349.7, S-H in C#CCNCS 365.0